Bond lengths and angles (calculated, isolated molecules, atoms numbered as in the SMILES, hydrogens last)

CN[C@H]1NC[C@H](P(C)C)[C@@H]1[Si](C)(C)C

bond	length (Å)
C1-N2	1.453
N2-C3	1.460
C3-N4	1.458
N4-C5	1.474
C5-C6	1.533
C6-P7	1.841
P7-C8	1.838
P7-C9	1.838
C6-C10	1.544
C10-Si11	1.897
Si11-C12	1.876
Si11-C13	1.871
Si11-C14	1.871
C10-C3	1.544

angle	value (degrees)
C1-N2-C3	112.6
N2-C3-N4	108.5
N2-C3-C10	110.3
N4-C3-C10	106.1
C3-N4-C5	109.0
N4-C5-C6	105.4
C5-C6-P7	112.3
C5-C6-C10	103.2
P7-C6-C10	117.1
C6-P7-C8	99.2
C6-P7-C9	98.8
C8-P7-C9	98.7
C6-C10-Si11	120.0
C6-C10-C3	99.9

CN[C@H]1NC[C@]2(C#Cc3cccc(C(=O)O)c3)[C@H](SC)CS[C@@H]12

bond	length (Å)
C1-N2	1.458
N2-C3	1.446
C3-N4	1.484
N4-C5	1.473
C5-C6	1.537
C6-C7	1.467
C7#C8	1.210
C8-C9	1.430
C9:C10	1.400
C10:C11	1.389
C11:C12	1.388
C12:C13	1.394
C13-C14	1.484
C14=O15	1.205
C14-O16	1.349
C13:C17	1.391
C6-C18	1.540
C18-S19	1.810
S19-C20	1.802
C18-C21	1.549
C21-S22	1.844
S22-C23	1.798
C23-C3	1.538
C23-C6	1.532
C17:C9	1.397

angle	value (degrees)
C1-N2-C3	112.8
N2-C3-N4	111.2
N2-C3-C23	117.6
N4-C3-C23	101.6
C3-N4-C5	110.1
N4-C5-C6	103.9
C5-C6-C7	108.7
C5-C6-C18	125.8
C5-C6-C23	97.6
C7-C6-C18	107.3
C7-C6-C23	113.2
C18-C6-C23	103.8
C6-C7-C8	175.9
C7-C8-C9	177.6

CN[C@H]1NC[C@]2(C#Cc3cccc(C(=O)O)c3)[C@@H](SC)CS[C@H]12

bond	length (Å)
C1-N2	1.457
N2-C3	1.449
C3-N4	1.459
N4-C5	1.459
C5-C6	1.551
C6-C7	1.458
C7#C8	1.209
C8-C9	1.429
C9:C10	1.400
C10:C11	1.389
C11:C12	1.388
C12:C13	1.394
C13-C14	1.484
C14=O15	1.205
C14-O16	1.349
C13:C17	1.392
C6-C18	1.546
C18-S19	1.809
S19-C20	1.803
C18-C21	1.518
C21-S22	1.808
S22-C23	1.822
C23-C3	1.545
C23-C6	1.564
C17:C9	1.397

angle	value (degrees)
C1-N2-C3	112.9
N2-C3-N4	108.4
N2-C3-C23	108.5
N4-C3-C23	106.4
C3-N4-C5	104.8
N4-C5-C6	105.9
C5-C6-C7	113.2
C5-C6-C18	110.8
C5-C6-C23	102.8
C7-C6-C18	110.7
C7-C6-C23	111.9
C18-C6-C23	107.1
C6-C7-C8	178.5
C7-C8-C9	177.7

CN[C@H]1NC[C@H]2[C@H]1C[C@@H]2[C@@H](O)c1cccc2c1CC[C@@H](/C=N/O)C2

bond	length (Å)
C1-N2	1.454
N2-C3	1.452
C3-N4	1.487
N4-C5	1.504
C5-C6	1.507
C6-C7	1.513
C7-C8	1.550
C8-C9	1.567
C9-C10	1.512
C10-O11	1.426
C10-C12	1.515
C12:C13	1.393
C13:C14	1.388
C14:C15	1.386
C15:C16	1.395
C16:C17	1.403
C17-C18	1.515
C18-C19	1.522
C19-C20	1.519
C20-C21	1.494
C21=N22	1.272
N22-O23	1.405
C20-C24	1.527
C7-C3	1.518
C17:C12	1.408
C9-C6	1.543
C24-C16	1.511

angle	value (degrees)
C1-N2-C3	112.0
N2-C3-N4	109.3
N2-C3-C7	112.1
N4-C3-C7	101.1
C3-N4-C5	111.5
N4-C5-C6	99.4
C5-C6-C7	102.4
C5-C6-C9	140.0
C7-C6-C9	87.4
C6-C7-C8	87.3
C6-C7-C3	101.1
C8-C7-C3	139.8
C7-C8-C9	85.3
C8-C9-C10	119.8

CN[C@H]1NC[C@H]2C[C@](C)(C(C)C)[C@@H](C(=O)C3CCC3)[C@@H](/C=N/O)[C@@H]21

bond	length (Å)
C1-N2	1.460
N2-C3	1.447
C3-N4	1.479
N4-C5	1.483
C5-C6	1.524
C6-C7	1.512
C7-C8	1.542
C8-C9	1.532
C8-C10	1.559
C10-C11	1.530
C10-C12	1.528
C8-C13	1.565
C13-C14	1.526
C14=O15	1.216
C14-C16	1.503
C16-C17	1.560
C17-C18	1.544
C18-C19	1.544
C13-C20	1.558
C20-C21	1.495
C21=N22	1.274
N22-O23	1.406
C20-C24	1.522
C24-C3	1.521
C24-C6	1.521
C19-C16	1.537

angle	value (degrees)
C1-N2-C3	112.4
N2-C3-N4	109.4
N2-C3-C24	114.7
N4-C3-C24	104.3
C3-N4-C5	108.2
N4-C5-C6	104.4
C5-C6-C7	119.0
C5-C6-C24	101.6
C7-C6-C24	110.7
C6-C7-C8	111.2
C7-C8-C9	107.5
C7-C8-C10	111.6
C7-C8-C13	109.3
C9-C8-C10	109.9